Effects of one substituent (computed, gas phase, 298.15 K, from a machine-learned potential, ±0.5 kcal/mol):

Bond dissociation enthalpy:

substituent: molecule, product, bond dissociation enthalpy (kcal/mol)
- tert-butyl: CN(CC(C)(C)C)C(=O)CO, [CH2]N(CC(C)(C)C)C(=O)CO + [H], 92.4
- ethyl: CCCN(C)C(=O)CO, [CH2]N(CCC)C(=O)CO + [H], 92.5
- H: CN(C)C(=O)CO, [CH2]N(C)C(=O)CO + [H], 92.8
- aminomethyl: CN(CCN)C(=O)CO, [CH2]N(CCN)C(=O)CO + [H], 93.0
- dimethylamino: CN(C)CN(C)C(=O)CO, [CH2]N(CN(C)C)C(=O)CO + [H], 93.2
- benzyl: CN(CCc1ccccc1)C(=O)CO, [CH2]N(CCc1ccccc1)C(=O)CO + [H], 93.2
- methoxy: COCN(C)C(=O)CO, [CH2]N(COC)C(=O)CO + [H], 93.8
- ethynyl: C#CCN(C)C(=O)CO, C#CCN([CH2])C(=O)CO + [H], 93.9
- carbamoyl: CN(CC(N)=O)C(=O)CO, [CH2]N(CC(N)=O)C(=O)CO + [H], 93.9
- methylsulfonyl: CN(CS(C)(=O)=O)C(=O)CO, [CH2]N(CS(C)(=O)=O)C(=O)CO + [H], 95.1
- chloro: CN(CCl)C(=O)CO, [CH2]N(CCl)C(=O)CO + [H], 95.3
- fluoro: CN(CF)C(=O)CO, [CH2]N(CF)C(=O)CO + [H], 95.5

substituent: molecule, product, bond dissociation enthalpy (kcal/mol)
- vinyl: C=CCC(=O)C(O)C(=O)O, C=C[CH]C(=O)C(O)C(=O)O + [H], 79.9
- hydroxy: O=C(O)C(O)C(=O)CO, O=C(O)C(O)C(=O)[CH]O + [H], 81.1
- 4-methylphenyl: Cc1ccc(CC(=O)C(O)C(=O)O)cc1, Cc1ccc([CH]C(=O)C(O)C(=O)O)cc1 + [H], 82.7
- 4-fluorophenyl: O=C(O)C(O)C(=O)Cc1ccc(F)cc1, O=C(O)C(O)C(=O)[CH]c1ccc(F)cc1 + [H], 83.0
- dimethylphosphino: CP(C)CC(=O)C(O)C(=O)O, CP(C)[CH]C(=O)C(O)C(=O)O + [H], 87.3
- cyano: N#CCC(=O)C(O)C(=O)O, N#C[CH]C(=O)C(O)C(=O)O + [H], 89.8
- trimethylsilyl: C[Si](C)(C)CC(=O)C(O)C(=O)O, C[Si](C)(C)[CH]C(=O)C(O)C(=O)O + [H], 95.4
- H: CC(=O)C(O)C(=O)O, [CH2]C(=O)C(O)C(=O)O + [H], 96.0

Proton affinity:

substituent: molecule, product, proton affinity (kcal/mol)
- trifluoromethoxy: C=CCOC(=O)COC(F)(F)F, C=CCOC(=[OH+])COC(F)(F)F, 195.6
- fluoro: C=CCOC(=O)CF, C=CCOC(=[OH+])CF, 196.3
- mercapto: C=CCOC(=O)CS, C=CCOC(=[OH+])CS, 196.9
- methyl: C=CCOC(=O)CC, C=CCOC(=[OH+])CC, 200.3
- methylsulfonyl: C=CCOC(=O)CS(C)(=O)=O, C=CCOC(=[OH+])CS(C)(=O)=O, 201.3
- fluoromethyl: C=CCOC(=O)CCF, C=CCOC(=[OH+])CCF, 202.3
- ethynyl: C#CCC(=O)OCC=C, C#CCC(=[OH+])OCC=C, 202.4
- 4-fluorophenyl: C=CCOC(=O)Cc1ccc(F)cc1, C=CCOC(=[OH+])Cc1ccc(F)cc1, 204.9
- methoxy: C=CCOC(=O)COC, C=CCOC(=[OH+])COC, 206.2
- propargyl: C#CCCC(=O)OCC=C, C#CCCC(=[OH+])OCC=C, 206.3
- benzyl: C=CCOC(=O)CCc1ccccc1, C=CCOC(=[OH+])CCc1ccccc1, 209.2
- hydroxymethyl: C=CCOC(=O)CCO, C=CCOC(=[OH+])CCO, 209.6